Distorted molecules: calculated positions (Å) and forces (eV/Å, ±0.009); atoms in the order of the SMILES, hydrogens last

# C[C@@](N)(C#N)C[C@H]1CO1

Energy above the relaxed shape: 1.121 eV

Positions:
C1 0.398 -2.291 0.031
C2 0.590 -0.780 -0.045
N3 1.288 -0.337 1.155
C4 1.349 -0.467 -1.285
N5 1.949 -0.216 -2.242
C6 -0.771 -0.075 -0.114
C7 -0.676 1.399 -0.387
C8 -1.559 2.353 0.276
O9 -0.199 2.214 0.695
H10 1.361 -2.789 0.134
H11 -0.207 -2.519 0.906
H12 -0.092 -2.668 -0.865
H13 2.241 -0.673 1.157
H14 1.306 0.977 1.233
H15 -1.264 -0.241 0.845
H16 -1.371 -0.538 -0.899
H17 -0.258 1.677 -1.349
H18 -2.291 1.986 0.984
H19 -1.791 3.292 -0.208

Forces:
C1 0.029 -0.009 0.089
C2 0.065 0.331 -0.117
N3 -0.276 4.764 0.664
C4 -0.034 -0.024 -0.005
N5 0.011 0.012 -0.012
C6 0.027 0.026 0.041
C7 0.002 -0.084 -0.035
C8 -0.077 0.023 -0.003
O9 0.012 0.102 -0.015
H10 0.007 -0.014 -0.003
H11 -0.001 -0.007 -0.007
H12 0.002 0.017 -0.001
H13 0.181 0.244 -0.072
H14 0.037 -5.381 -0.516
H15 0.009 -0.005 0.002
H16 -0.025 -0.005 -0.030
H17 0.007 0.011 0.008
H18 0.013 0.002 0.001
H19 0.011 -0.003 0.010

# C=C[C@@H](O)/C=C/C(=O)c1ccc(C#N)cc1

Energy above the relaxed shape: 0.498 eV

Positions:
C1 3.486 2.546 3.216
C2 2.471 2.319 2.402
C3 1.459 1.211 2.709
O4 0.113 1.807 2.752
C5 1.385 0.200 1.615
C6 0.344 -0.050 0.806
C7 0.431 -1.060 -0.232
O8 1.444 -1.822 -0.318
C9 -0.634 -1.157 -1.232
C10 -0.746 -2.320 -1.996
C11 -1.777 -2.503 -2.937
C12 -2.688 -1.478 -3.149
C13 -3.724 -1.680 -4.113
N14 -4.573 -1.768 -4.865
C15 -2.636 -0.301 -2.369
C16 -1.600 -0.189 -1.430
H17 3.688 1.931 4.073
H18 4.228 3.325 2.943
H19 2.281 2.903 1.506
H20 1.703 0.733 3.602
H21 0.166 2.481 3.447
H22 2.331 -0.354 1.431
H23 -0.551 0.501 0.919
H24 -0.012 -3.123 -1.838
H25 -1.800 -3.427 -3.569
H26 -3.301 0.486 -2.508
H27 -1.539 0.736 -0.855

Forces:
C1 1.321 0.993 -0.609
C2 -1.058 -1.036 0.075
C3 -1.721 1.907 -2.630
O4 1.191 -0.040 0.847
C5 1.249 -0.610 -0.473
C6 0.657 0.315 0.773
C7 3.264 -1.813 -0.385
O8 -2.470 1.586 0.164
C9 -0.835 -1.017 -0.683
C10 0.105 -1.107 -0.467
C11 1.273 -0.686 -0.051
C12 -0.336 0.363 0.480
C13 1.560 0.635 1.530
N14 -1.816 -0.329 -1.677
C15 1.920 -1.862 0.179
C16 -0.759 1.416 0.032
H17 -0.034 -0.061 0.264
H18 -0.569 -0.571 0.467
H19 0.059 -0.090 0.146
H20 0.367 -0.751 1.710
H21 -0.198 -0.227 -0.323
H22 -0.772 0.266 0.153
H23 -0.696 0.383 0.195
H24 -0.381 0.504 -0.093
H25 -0.094 1.009 0.806
H26 -1.102 1.068 -0.242
H27 -0.123 -0.247 -0.186

# C#CC[C@H]1C=C[C@@H](c2ccc(N)cc2)C=C1

Energy above the relaxed shape: 7.559 eV

Positions:
C1 0.111 -3.894 -3.649
C2 -0.484 -2.916 -3.087
C3 -1.186 -2.023 -2.312
C4 -0.614 -0.549 -2.663
C5 -1.507 0.363 -1.967
C6 -0.993 1.263 -1.257
C7 0.346 1.379 -0.637
C8 0.309 1.171 0.843
C9 0.713 2.301 1.806
C10 0.740 2.122 3.179
C11 0.344 0.819 3.626
N12 0.310 0.691 5.091
C13 -0.108 -0.102 2.830
C14 -0.085 -0.023 1.405
C15 1.214 0.367 -1.390
C16 0.931 -0.439 -2.188
H17 0.817 -4.709 -4.410
H18 -2.196 -2.054 -2.799
H19 -1.133 -2.148 -1.410
H20 -0.603 -0.472 -3.607
H21 -2.619 0.527 -2.305
H22 -1.773 2.088 -0.787
H23 0.705 2.402 -0.784
H24 1.134 3.189 1.237
H25 1.089 2.830 3.701
H26 0.430 -0.239 5.407
H27 0.980 1.355 5.476
H28 -0.467 -1.186 3.406
H29 -0.353 -0.759 0.878
H30 2.376 0.347 -0.843
H31 1.517 -1.298 -2.463

Forces:
C1 0.436 0.937 -0.846
C2 4.443 -7.079 -3.483
C3 -1.596 4.468 -10.444
C4 1.317 -3.190 7.285
C5 -3.288 -1.155 -4.188
C6 -1.901 6.712 5.788
C7 0.498 -0.252 -1.642
C8 0.668 1.675 2.621
C9 0.097 -1.577 -3.119
C10 -2.510 -5.842 -6.108
C11 1.018 3.985 4.967
N12 0.062 1.376 -2.099
C13 -1.964 -6.527 -1.184
C14 1.950 6.199 4.927
C15 7.921 10.073 12.703
C16 -6.720 -9.925 -9.290
H17 -2.762 3.159 2.950
H18 0.301 0.301 1.259
H19 0.103 -1.550 9.816
H20 -0.335 0.701 -7.112
H21 2.219 -0.852 0.622
H22 1.930 -1.944 -1.156
H23 0.173 -0.112 -0.259
H24 -0.711 -0.846 1.244
H25 2.371 4.940 4.414
H26 0.329 -0.726 0.322
H27 -0.278 -0.685 0.171
H28 0.999 3.162 -1.934
H29 -2.062 -5.612 -4.015
H30 -3.049 0.033 -1.729
H31 0.341 0.157 -0.479